## Calculated bond dissociation enthalpy by substituent (gas phase, 298.15 K, ±0.03 eV)

substituent: molecule, product, bond dissociation enthalpy (eV)
chloromethyl: O=CCC(CCl)COc1ccccc1, O=[C]CC(CCl)COc1ccccc1 + [H], 3.899
fluoromethyl: O=CCC(CF)COc1ccccc1, O=[C]CC(CF)COc1ccccc1 + [H], 3.894
methylsulfonyl: CS(=O)(=O)C(CC=O)COc1ccccc1, CS(=O)(=O)C(C[C]=O)COc1ccccc1 + [H], 3.936
H: O=CCCCOc1ccccc1, O=[C]CCCOc1ccccc1 + [H], 3.884
acetoxy: CC(=O)OC(CC=O)COc1ccccc1, CC(=O)OC(C[C]=O)COc1ccccc1 + [H], 3.898

aminomethyl: CC(=O)OCNS(=O)(=O)c1cccc(CN)c1, [CH2]OC(C)=O + [NH]S(=O)(=O)c1cccc(CN)c1, 4.112
cyclopropyl: CC(=O)OCNS(=O)(=O)c1cccc(C2CC2)c1, [CH2]OC(C)=O + [NH]S(=O)(=O)c1cccc(C2CC2)c1, 4.115
dimethylamino: CC(=O)OCNS(=O)(=O)c1cccc(N(C)C)c1, [CH2]OC(C)=O + CN(C)c1cccc(S([NH])(=O)=O)c1, 4.065
methylthio: CSc1cccc(S(=O)(=O)NCOC(C)=O)c1, CSc1cccc(S([NH])(=O)=O)c1 + [CH2]OC(C)=O, 4.145
nitro: CC(=O)OCNS(=O)(=O)c1cccc([N+](=O)[O-])c1, [CH2]OC(C)=O + [NH]S(=O)(=O)c1cccc([N+](=O)[O-])c1, 4.014

propynyl: CC#Cc1ccc(CCO)cc1, CC#Cc1c[c]c(CCO)cc1 + [H], 4.891
nitro: O=[N+]([O-])c1ccc(CCO)cc1, O=[N+]([O-])c1c[c]c(CCO)cc1 + [H], 4.925
methoxy: COc1ccc(CCO)cc1, COc1c[c]c(CCO)cc1 + [H], 4.877
fluoromethyl: OCCc1ccc(CF)cc1, OCCc1[c]cc(CF)cc1 + [H], 4.894
hydroxy: OCCc1ccc(O)cc1, OCCc1[c]cc(O)cc1 + [H], 4.881